Bonds broken and formed, computed (isolated molecules, 298.15 K, bond dissociation enthalpies in kJ/mol, ±2 kJ/mol)

O=C(NCS)NCBr + CCl -> CS + O=C(NCCl)NCBr; broken S-C in O=C(NCS)NCBr 294, C-Cl in CCl 350; formed S-C in CS 311, C-Cl in O=C(NCCl)NCBr 330; ΔH 644 - 641 = 3 kJ/mol

O=C(NCS)NCCl + F -> O=C(NCF)NCS + Cl; broken C-Cl in O=C(NCS)NCCl 331, F-H in F 570; formed C-F in O=C(NCF)NCS 462, Cl-H in Cl 431; ΔH 901 - 893 = 8 kJ/mol

C#CCNCBr + [H][H] -> Br + C#CCNC; broken Br-C in C#CCNCBr 287, H-H in [H][H] 435; formed Br-H in Br 365, C-H in C#CCNC 393; ΔH 722 - 758 = -36 kJ/mol